Tautomeric equilibria (calculated, gas phase, 298.15 K, ±1.2 kJ/mol)

tautomer A: tautomer B; ΔH (A to B) (kJ/mol); ΔG (A to B) (kJ/mol)
- OC(O)=CNCF: O=C(O)CNCF; -96.1; -97.5
- OC(O)=CNCl: O=C(O)CNCl; -84.2; -84.2
- OC(O)=CNF: O=C(O)CNF; -77.1; -78.1